A distorted molecule, calculated positions (Å) and forces (kcal/mol/Å, ±0.2). Atoms in the order of the SMILES, hydrogens last

C=C/C=C(/C(=O)[SiH3])C(C)C

Energy above the relaxed shape: 187.0 kcal/mol

atom x y z Fx Fy Fz
C1 1.018 1.289 -3.316 -47.1 -25.6 95.9
C2 0.161 0.889 -2.271 132.4 19.1 20.1
C3 0.801 0.577 -0.923 -30.0 -58.1 22.2
C4 -0.006 -0.202 0.237 156.7 149.9 -157.3
C5 0.939 -0.411 1.255 15.1 -49.9 53.0
O6 0.424 -0.910 2.259 -1.3 -12.4 49.8
Si7 2.923 -0.636 1.556 -73.9 11.8 -188.2
C8 -1.381 0.095 0.242 33.6 -214.8 156.1
C9 -1.901 0.770 1.364 -171.0 -430.4 107.0
C10 -1.970 -1.539 0.266 -15.5 37.5 -22.0
H11 0.506 1.831 -4.046 4.2 12.2 -39.7
H12 2.060 1.279 -3.024 2.6 1.7 -21.7
H13 -0.827 1.138 -2.289 -62.0 0.8 -7.3
H14 1.984 0.765 -0.835 -67.4 -20.2 -6.5
H15 3.344 0.252 0.296 15.4 -21.3 36.2
H16 3.116 -0.095 2.690 27.3 49.0 120.6
H17 3.142 -2.008 1.240 9.1 -20.2 5.5
H18 -1.691 0.293 -0.599 -70.8 66.9 -192.6
H19 -3.016 0.709 1.429 13.2 0.4 -12.5
H20 -1.649 0.327 2.353 10.8 8.4 -21.5
H21 -1.720 1.563 1.315 114.0 485.3 -14.4
H22 -3.057 -1.321 0.279 9.4 -16.8 -15.1
H23 -1.791 -2.144 1.126 14.2 5.5 22.5
H24 -1.559 -2.138 -0.592 -18.9 21.4 10.1